**Geometry, computed (gas phase, Å, at the energy minimum)**

48
C14H30O2Si2
C 1.66 0.61 3.79
H -2.41 -2.90 -1.35
H 2.42 -1.92 -0.36
H -3.35 -0.85 0.87
C 2.48 0.97 1.54
H 0.24 -0.57 2.61
H 2.59 -1.13 1.96
C 0.95 1.13 1.48
H -3.16 0.32 -1.70
C 0.36 0.56 0.19
H 1.39 1.19 4.66
H -0.43 0.95 3.17
H -0.69 -2.62 -0.99
C 2.88 -0.45 1.16
H 0.73 2.20 1.51
H 0.76 1.17 -0.63
C 0.25 -0.71 -3.42
C -2.09 2.29 0.63
H 2.54 -0.25 -0.96
C 0.48 0.47 2.79
O 3.15 1.82 0.62
Si -1.46 -1.08 -2.76
H -2.24 -0.46 2.18
H 0.23 0.19 -4.05
H 3.79 0.94 3.29
C -2.06 0.36 -1.72
C 2.20 -0.88 -0.13
C 2.79 1.28 3.00
H -1.61 3.08 0.04
O 0.78 -0.79 -0.01
H 2.91 2.73 0.82
H 2.76 2.36 3.13
C -2.64 -1.28 -4.21
H -3.16 2.41 0.52
H 0.62 -1.54 -4.03
H -2.31 -2.08 -4.87
H 1.97 -0.37 4.14
H -1.84 2.46 1.68
Si -1.53 0.60 0.05
H -1.80 -1.68 0.98
H -3.64 -1.53 -3.86
C -1.43 -2.68 -1.79
C -2.30 -0.72 1.12
H -1.82 1.28 -2.28
H 0.95 -0.55 -2.61
H -1.17 -3.51 -2.44
H -2.70 -0.36 -4.79
H 3.96 -0.49 1.05
SMILES: C[Si](C)(C)C[Si](C)(C)[C@@H]1OCC[C@]2(O)CCC[C@H]12